Calculated proton affinities (isolated molecules, 298.15 K, from a machine-learned potential, ±1.9 kJ/mol):

**C=CC1CC1C(=O)OC**

ion formed: atom | proton affinity (kJ/mol)
C=CC1CC1C(=[OH+])OC: O | 865

**C=CC1CC1C(N)=O**

C=CC1CC1C(N)=[OH+]: O | 900

**C=CC1CC1C=O**

C=CC1CC1C=[OH+]: O | 839